## Computed geometry (gas phase, Å, at the energy minimum)

### CN(C)/C(=N/O)[C@]1(C)C[C@@H]1NC(=O)N[C@@H]1CCCC[C@H]1N, C14H27N5O2

Rotational constants (GHz): 0.591, 0.134, 0.132

48
CN(C)/C(=N/O)[C@]1(C)C[C@@H]1NC(=O)N[C@@H]1CCCC[C@H]1N
H 5.274 -0.442 0.571
C 0.985 1.213 2.689
H 0.917 0.138 2.613
H -5.146 -3.214 -2.531
O 2.694 2.537 -0.577
H -1.805 -2.716 -0.832
H -4.744 -1.983 -0.420
C 0.623 1.972 1.451
C 2.993 1.071 1.083
H -2.471 -1.879 0.569
C -4.152 -2.823 -2.310
C -0.891 0.486 0.255
C -2.570 -0.895 -2.725
H -3.039 1.036 -3.194
H -4.021 -1.641 -4.123
N -2.299 0.374 -3.403
N 0.258 1.230 0.298
H -3.205 -0.022 -0.871
H 4.904 0.322 3.084
N 3.450 -0.124 1.608
H -1.790 -1.594 -3.045
C 2.064 1.906 1.902
C -3.933 -1.503 -3.043
C 4.304 -0.920 0.747
C 3.899 -0.106 2.990
H -4.708 -0.786 -2.748
H 0.786 1.404 -0.540
H -0.755 0.370 -1.768
H -3.432 -3.560 -2.676
H 3.820 -1.064 -0.214
H -4.075 -3.599 -0.294
H 3.214 0.471 3.602
H 0.704 1.638 3.641
O -1.628 0.344 1.217
H 3.056 3.795 1.647
H 0.139 2.933 1.582
C 2.673 3.173 2.455
N 3.382 1.378 -0.108
H -2.306 0.242 -4.406
H 4.463 -1.884 1.226
H 3.491 2.949 3.140
N -1.113 -0.124 -0.963
H 1.921 3.741 3.004
C -3.963 -2.643 -0.808
H 3.924 -1.128 3.365
C -2.419 -0.707 -1.218
H 3.124 2.675 -1.423
C -2.598 -2.040 -0.499

### CN(C)/C(=N\O)[C@]1(C)C[C@H]1NC(=O)N[C@H]1CCCC[C@H]1N, C14H27N5O2

Rotational constants (GHz): 0.762, 0.132, 0.129

48
CN(C)/C(=N\O)[C@]1(C)C[C@H]1NC(=O)N[C@H]1CCCC[C@H]1N
H -1.009 -1.748 -1.321
H -0.905 4.658 -3.914
H -0.295 -1.510 2.039
N -0.688 3.786 -2.292
H 2.249 2.435 -3.234
H -1.028 -4.139 -0.526
H -2.517 -2.372 -1.148
C 0.677 1.925 0.608
H 0.929 -2.784 -0.289
H 0.295 -5.160 3.220
H -0.181 -3.479 3.300
C 2.107 4.825 -1.964
C 0.551 -0.478 0.531
C -2.062 -3.568 1.252
H -2.207 -2.665 1.853
H 0.363 0.644 2.227
H -2.437 2.699 -0.683
C 2.308 2.408 -2.140
H 3.095 4.952 -1.520
C 0.202 3.346 -1.478
H -0.795 3.073 1.806
H 2.189 4.926 -3.048
H 1.715 2.037 0.333
N 0.349 -1.621 1.273
H 0.584 4.064 1.114
H 1.809 -3.742 1.826
O -0.121 4.424 -3.414
C -0.331 2.591 -0.303
N 0.324 0.686 1.223
C 0.283 -2.900 0.580
H -1.658 1.251 -1.324
C -1.508 -4.694 2.117
O 0.919 -0.481 -0.633
C -0.014 3.167 1.065
N 1.593 3.532 -1.543
H -1.449 -5.612 1.526
C -1.133 -3.233 0.090
H -3.047 -3.830 0.858
H 1.890 1.467 -1.789
C -0.116 -4.341 2.628
H 1.456 5.614 -1.596
H -2.183 -4.897 2.949
N -1.680 -2.102 -0.649
C 0.819 -4.021 1.466
C -1.680 1.944 -0.484
H 3.358 2.460 -1.849
H -1.955 1.385 0.407
H 0.935 -4.918 0.851